**Computed isomers (gas phase, 298.15 K)**

C10H11ClO (±0.9 kJ/mol)

| isomer | relative enthalpy (kJ/mol) |
| --- | --- |
| Cc1ccc(CO/C=C\Cl)cc1 | 0 |
| Cc1ccc(CO/C=C/Cl)cc1 | 1 |

C11H23NO (±2 kJ/mol)

| isomer | relative enthalpy (kJ/mol) |
| --- | --- |
| CC(C)CC(=O)N(C)CC(C)(C)C | 0 |
| CC(C)(C)COC(=N)CC(C)(C)C | 30 |
| CC(C)(C)NC1(CCO)CCCC1 | 74 |
| C[C@@H]1C[C@@H](C(C)(C)CO)CCCN1 | 79 |
| CN(C)CC[C@@H](C=O)CC(C)(C)C | 106 |
| CCO[C@@H]1CCCC[C@@H](N(C)C)C1 | 139 |

C14H20N6O4 (±4 kJ/mol)

| isomer | relative enthalpy (kJ/mol) |
| --- | --- |
| COC(=O)c1ccnc(C(=O)N[C@@H]2CCC[C@H](NN)N2C(N)=O)c1 | 0 |
| CO[C@@H]1CCN[C@@H]2[C@H]1OCC[C@@H]2NC(=O)/C(=N/O)c1cnnnc1 | 440 |

C12H14 (±0.9 kJ/mol)

| isomer | relative enthalpy (kJ/mol) |
| --- | --- |
| c1ccc2c(c1)C[C@H]1CC[C@H]1C2 | 0 |
| c1ccc2c(c1)C[C@@H]1CC[C@H]1C2 | 28 |